**Proton affinities, calculated (isolated molecules, 298.15 K, from a machine-learned potential, ±1.9 kJ/mol)**

C1=CC(C2CCC2)CO1:

| ion formed | atom | proton affinity (kJ/mol) |
| --- | --- | --- |
| C1=CC(C2CCC2)C[OH+]1 | O | 795.7 |

C=CCSCCN:

| ion formed | atom | proton affinity (kJ/mol) |
| --- | --- | --- |
| C=CCSCC[NH3+] | N | 937.6 |
| C=CC[SH+]CCN | S | 875.7 |

NCc1cc(F)no1:

| ion formed | atom | proton affinity (kJ/mol) |
| --- | --- | --- |
| [NH3+]Cc1cc(F)no1 | N | 866.6 |
| NCc1cc(F)[nH+]o1 | N | 848.2 |

C1CC2NC2CCN1:

| ion formed | atom | proton affinity (kJ/mol) |
| --- | --- | --- |
| C1CC2NC2CC[NH2+]1 | N | 967.9 |
| C1CC2[NH2+]C2CCN1 | N | 967.7 |

CONc1ccncn1:

| ion formed | atom | proton affinity (kJ/mol) |
| --- | --- | --- |
| CONc1cc[nH+]cn1 | N | 949.5 |
| CONc1ccnc[nH+]1 | N | 921.3 |
| CO[NH2+]c1ccncn1 | N | 834.4 |

CC(N)C1CCCCC1:

| ion formed | atom | proton affinity (kJ/mol) |
| --- | --- | --- |
| CC([NH3+])C1CCCCC1 | N | 942.2 |

C#CC(C)COC:

| ion formed | atom | proton affinity (kJ/mol) |
| --- | --- | --- |
| C#CC(C)C[OH+]C | O | 829.8 |

C#CCC=CCN:

| ion formed | atom | proton affinity (kJ/mol) |
| --- | --- | --- |
| C#CCC=CC[NH3+] | N | 934.3 |

CS(=O)(=O)C=CBr:

| ion formed | atom | proton affinity (kJ/mol) |
| --- | --- | --- |
| CS(=O)(=[OH+])C=CBr | O | 800.3 |

C=CC(C=O)P(C)C:

| ion formed | atom | proton affinity (kJ/mol) |
| --- | --- | --- |
| C=CC(C=O)[PH+](C)C | P | 945.7 |
| C=CC(C=[OH+])P(C)C | O | 835.8 |

c1cc2sccc2cn1:

| ion formed | atom | proton affinity (kJ/mol) |
| --- | --- | --- |
| c1cc2sccc2c[nH+]1 | N | 952.7 |

CC(C)C1CCN(N)C1:

| ion formed | atom | proton affinity (kJ/mol) |
| --- | --- | --- |
| CC(C)C1CC[NH+](N)C1 | N | 949.1 |
| CC(C)C1CCN([NH3+])C1 | N | 909.5 |